Computed positions (Å), relaxed positions (Å), forces (eV/Å, ±0.009) and work on the way back, half of force times distance (eV), a distorted molecule. Atoms in the order of the SMILES, hydrogens last

## NCCC(=O)O/N=C\C1CC1

{"atoms": ["N", "C", "C", "C", "O", "O", "N", "C", "C", "C", "C", "H", "H", "H", "H", "H", "H", "H", "H", "H", "H", "H", "H"],
 "positions": [[3.78, 1.57, 0.92], [3.68, 0.52, -0.15], [2.29, 0.43, -0.48], [1.42, -0.09, 0.67], [1.9, -0.52, 1.63], [0.05, -0.23, 0.43], [-0.45, 0.15, -0.83], [-1.66, -0.08, -0.87], [-2.69, -0.73, 0.25], [-4.02, -0.13, 0.12], [-3.66, -1.48, -0.33], [3.62, 1.12, 1.88], [4.9, 1.74, 1.16], [4.09, 0.89, -0.86], [4.03, -0.42, 0.08], [2.1, -0.04, -1.37], [1.71, 1.29, -0.76], [-2.18, 0.34, -1.72], [-2.03, -0.99, 1.03], [-4.3, 0.45, -0.48], [-4.44, -0.06, 1.19], [-3.92, -2.38, 0.17], [-3.79, -1.7, -1.63]],
 "relaxed_positions": [[3.84, 1.56, 0.95], [3.65, 0.58, -0.12], [2.18, 0.47, -0.48], [1.39, -0.13, 0.65], [1.85, -0.5, 1.7], [0.04, -0.29, 0.49], [-0.44, 0.16, -0.77], [-1.7, -0.06, -0.85], [-2.59, -0.66, 0.13], [-4.02, -0.17, 0.16], [-3.73, -1.51, -0.41], [3.5, 1.17, 1.82], [4.82, 1.75, 1.08], [4.19, 0.93, -1.0], [4.03, -0.41, 0.13], [2.03, -0.14, -1.36], [1.76, 1.45, -0.71], [-2.12, 0.27, -1.8], [-2.15, -0.96, 1.06], [-4.29, 0.62, -0.52], [-4.49, -0.11, 1.13], [-3.98, -2.39, 0.17], [-3.79, -1.64, -1.48]],
 "forces": [[4.23, -0.7, 3.03], [-4.22, -0.61, 8.77], [-3.86, 0.67, 1.37], [-0.06, -0.42, -4.28], [0.16, -0.78, 3.01], [0.62, -0.39, 1.4], [2.55, 0.8, 0.15], [-4.22, -0.91, 1.54], [7.41, 4.44, -3.34], [2.09, -8.55, 12.67], [-3.74, -4.11, -5.9], [-0.53, 0.5, -1.77], [-3.33, -0.31, -1.41], [5.49, 4.11, -8.76], [1.09, -2.01, 0.76], [-0.36, -2.26, -1.88], [0.63, 1.64, 0.09], [0.01, -0.28, -0.5], [-0.57, -0.14, 1.37], [-3.42, 8.98, -8.72], [-0.03, 0.0, -2.07], [-0.76, -0.55, 0.48], [0.83, 0.89, 3.98]],
 "work": [[0.18], [0.18], [0.23], [0.05], [0.09], [0.05], [0.02], [0.09], [0.73], [0.42], [0.43], [0.1], [0.19], [0.97], [0.01], [0.12], [0.15], [0.03], [0.05], [0.92], [0.06], [0.03], [0.33]]}

Sum of the work: 5.41 eV. Energy above the relaxed shape: 5.19 eV